Reaction enthalpies from bond strengths (calculated, gas phase, 298.15 K, bond dissociation enthalpies in kJ/mol, from a machine-learned potential, ±2 kJ/mol)

NC(=O)c1cnccc1N + chloromethane (CCl) -> methylamine (CN) + NC(=O)c1cnccc1Cl: ΔH 70 kJ/mol
  broken: N-C in NC(=O)c1cnccc1N 457, C-Cl in chloromethane (CCl) 350
  formed: N-C in methylamine (CN) 352, C-Cl in NC(=O)c1cnccc1Cl 385